Geometry, calculated (isolated molecules, Å, at the energy minimum)

35
C8H19BFN3O3
N 1.389 1.580 0.780
H -2.310 0.773 -0.530
C 0.515 2.173 -0.229
H -1.810 -2.494 -0.910
O -0.455 1.677 2.837
H 2.133 0.230 3.035
H -0.396 2.522 0.261
H 1.847 -1.371 2.326
H 0.196 2.280 2.453
H 4.021 -0.263 2.058
O -0.934 -0.638 2.743
H 1.010 0.969 -1.961
H -2.072 -0.592 0.345
H -0.069 -2.804 -1.135
O 3.319 -0.223 1.408
H -2.774 -0.580 -2.374
C -0.464 -0.076 -0.840
H -1.542 -0.394 3.444
C -1.780 -0.535 -2.844
B -0.264 0.457 2.269
C 0.136 1.229 -1.364
C 0.946 0.259 1.245
H 0.144 -1.602 0.581
C -0.953 -2.367 -1.591
H -1.803 -1.177 -3.723
C 2.078 -0.328 2.096
H -0.574 1.738 -2.017
F 1.669 -1.086 -0.612
H -1.605 0.481 -3.186
N -1.624 0.246 -0.006
N -0.710 -0.985 -1.970
H 1.021 3.049 -0.632
C 0.557 -0.700 0.124
H 2.328 1.480 0.413
H -1.172 -2.933 -2.494
SMILES: CN(C)[C@]1(N)CCN[C@@](CO)(B(O)O)[C@@H]1F

38
C9H22N4O2S
H -0.331 -0.171 2.644
H -1.019 -0.806 -2.661
H -1.882 -2.123 0.831
C -0.497 4.131 0.957
N 1.654 -0.250 1.896
H -1.535 -0.068 0.709
C -0.181 -0.816 -0.784
H -2.310 -2.666 -0.801
H 1.820 1.412 0.458
C 1.419 1.039 -1.481
H 2.137 -1.027 2.323
H 0.098 -4.156 -1.245
H 0.475 4.284 0.497
H -0.871 1.800 -0.544
H 0.754 1.441 -2.246
H -1.457 -3.745 0.304
H -0.408 -3.003 -2.480
N -0.233 -2.261 -0.476
C -0.460 -0.012 0.520
C 0.197 -3.121 -1.567
C -0.164 1.469 0.221
O -1.876 2.204 2.056
C 0.221 -0.558 1.784
C -1.539 -2.708 -0.019
H 2.443 1.235 -1.794
H -2.110 -0.573 -1.468
H -1.303 4.236 0.237
H 1.958 -0.891 -0.683
C 1.202 -0.467 -1.344
N -1.168 -0.356 -1.767
S -0.535 2.503 1.634
N 1.175 1.771 -0.239
H 1.318 -0.918 -2.332
O 0.539 2.407 2.590
H 1.769 0.548 2.509
H 0.103 -1.638 1.775
H 1.240 -2.950 -1.814
H -0.645 4.803 1.800
SMILES: CN(C)[C@]1(N)CCN[C@H](S(C)(=O)=O)[C@@H]1CN

38
C9H22N4O2S
H -0.629 -0.213 2.305
H 0.416 -3.879 -0.774
C 0.287 -3.204 0.070
H -2.792 -0.762 1.267
C 0.641 -0.866 0.730
H 1.879 1.398 1.634
H -2.098 3.055 -3.217
H 1.831 -2.618 -1.900
N -1.844 0.587 0.006
H -2.847 1.794 -2.186
C -1.888 -0.723 0.661
C -0.660 -0.977 1.528
N 1.740 -1.132 1.657
H 2.731 -2.365 -0.402
H -1.846 1.294 0.734
C 1.043 1.715 1.012
H -1.688 1.335 -3.482
H 0.911 -3.559 0.898
H 1.511 0.545 -0.655
H 2.268 -0.990 -1.427
N -0.042 2.170 1.892
N 0.654 -1.860 -0.365
H 1.587 -0.660 2.537
H -0.595 -0.034 -1.525
H -0.713 -1.948 2.018
H 0.354 2.591 2.722
S -0.633 2.283 -1.606
H -1.977 -1.483 -0.116
C 1.942 -1.954 -1.046
H 2.626 -0.807 1.289
C 0.697 0.550 0.071
H 1.417 2.530 0.387
C -0.604 0.721 -0.735
H -0.757 -3.252 0.369
H -0.549 2.907 1.415
O -1.005 3.325 -0.681
C -1.964 2.085 -2.747
O 0.597 2.404 -2.339
SMILES: CN(C)[C@]1(N)CCN[C@@H](S(C)(=O)=O)[C@H]1CN

34
C12H17N3O2
H -2.622 1.125 2.373
H 0.977 2.643 0.383
H -0.403 1.764 -0.310
H 2.533 0.091 1.075
C -1.789 0.571 1.953
C -0.431 1.066 2.176
C -0.474 -1.517 -1.595
O -2.852 0.350 -0.145
C 0.849 -1.936 -1.451
C 1.877 0.540 1.819
H 1.240 1.232 -0.675
C -2.131 -0.170 0.693
H -0.018 0.758 -4.072
N -1.588 -1.400 0.591
N 0.566 0.729 1.224
H -1.798 -0.200 -2.640
H -0.856 -1.589 1.258
O -0.925 -0.077 2.904
C -0.776 -0.541 -2.543
H 2.323 0.002 -3.808
C 1.544 -0.419 -3.188
H 0.642 2.247 3.406
N -0.232 2.269 2.898
H 2.875 -1.728 -2.125
H -0.980 2.432 3.556
C -1.551 -2.073 -0.698
C 1.854 -1.391 -2.241
H -1.389 -3.134 -0.516
H 1.092 -2.697 -0.720
H 1.799 -0.139 2.667
H -2.528 -1.947 -1.160
C 0.600 1.654 0.099
C 0.228 0.003 -3.338
H 2.343 1.479 2.150
SMILES: CN(C)[C@]1(N)O[C@@H]1C(=O)NCc1ccccc1